Heats of reaction (computed, isolated molecules, 298.15 K, from a machine-learned potential, ±0.03 eV):

reaction	heat of reaction (eV)
CSCNC(=O)NCF + chlorine, ClCl ⇌ CSCNC(=O)NC(F)Cl + hydrogen chloride, Cl	-1.259
CSCNC(=O)NCF + water, O ⇌ CSCN + O=C(O)NCF	0.166
CSCNC(=O)NCN(C)C + chlorine, ClCl ⇌ CSC(Cl)NC(=O)NCN(C)C + hydrogen chloride, Cl	-1.226
CSCNC(=O)NCN(C)C + water, O ⇌ CN(C)CNC(=O)O + CSCN	0.213
CSCNC(=O)NCO + water, O ⇌ CSCNC(=O)O + NCO	0.208
CSCNC(=O)NCO + chlorine, ClCl ⇌ O=C(NCO)NCSCCl + hydrogen chloride, Cl	-1.150
CSCNC(=O)NCS + chlorine, ClCl ⇌ CSCNC(=O)NC(S)Cl + hydrogen chloride, Cl	-1.177
CSCNC(=O)NCS + water, O ⇌ CSCN + O=C(O)NCS	0.177
N#CCNC(=O)NCC(N)=O + methane, C ⇌ acetonitrile, CC#N + CNC(=O)NCC(N)=O	-0.059
N#CCNC(=O)NCC(N)=O + chlorine, ClCl ⇌ N#CC(Cl)NC(=O)NCC(N)=O + hydrogen chloride, Cl	-1.026
N#CCNC(=O)NCC1CC1 + water, O ⇌ NC(=O)CNC(=O)NCC1CC1	-0.991
N#CCNC(=O)NCC1CC1 + water, O ⇌ N#CCN + O=C(O)NCC1CC1	0.047
N#CCNC(=O)NCCN + water, O ⇌ N#CCNC(=O)O + NCCN	0.309
N#CCNC(=O)NCCN + water, O ⇌ NCCNC(=O)NCC(N)=O	-0.967
N#CCNC(=O)NCCc1ccccc1 + chlorine, ClCl ⇌ N#CCNC(=O)NCCc1ccccc1Cl + hydrogen chloride, Cl	-1.322
N#CCNC(=O)NCCc1ccccc1 + methane, C ⇌ CCNC(=O)NCC#N + toluene, Cc1ccccc1	0.238